Enthalpies of isomers, calculated (isolated molecules, 298.15 K, machine-learned potential, ±1.5 kJ/mol)

**C14H26N2O3**

isomer	relative enthalpy (kJ/mol)
C[C@]12CCCCC[C@H]1[C@H](C[C@H](O)/C=N\O)[C@@H](CO)N2	0
C[C@]12CCCCC[C@H]1[C@H](C[C@@H](O)/C=N/O)[C@@H](CO)N2	3
C[C@]12CCCCC[C@H]1[C@@H](C[C@H](O)/C=N/O)[C@H](CO)N2	15
C[C@]12CCCCC[C@H]1[C@@H](C[C@H](O)/C=N\O)[C@H](CO)N2	16

**C8H10O2**

isomer	relative enthalpy (kJ/mol)
O=C1C=CC=C[C@H]1CCO	0
COc1cccc(OC)c1	1
CC#C[C@H]1C(=O)OC[C@@H]1C	41
O=C(O)CC#CCC1CC1	107
CC(=O)/C=C/C=C/[C@H]1CO1	126
C#CC[C@H](CC=O)[C@@H]1CO1	227